# Bonds broken and formed (calculated, isolated molecules, 298.15 K, bond dissociation enthalpies in kcal/mol, ±0.6 kcal/mol)

COC(=O)CC(=O)C=CCC(N)=O + hydrogen, [H][H] → C=CCC(N)=O + COC(=O)CC=O
Broken: C-C in COC(=O)CC(=O)C=CCC(N)=O 100.0, H-H in hydrogen, [H][H] 104.1
Formed: C-H in C=CCC(N)=O 110.8, C-H in COC(=O)CC=O 89.9
ΔH = 204.1 - 200.7 = 3.4 kcal/mol